# Conformers (computed, gas phase, atoms numbered as in the SMILES, hydrogens last, ±0.4 kJ/mol)

## N#C/C=C\C(=O)OCc1cccs1

conformer: shape | energy above the lowest (kJ/mol)
- 1: C3-C4-C5-O6 178°; C4-C5-O7-C8 176°; C5-O7-C8-C9 -81°; O7-C8-C9-C10 98° | 0.0
- 2: C3-C4-C5-O6 -180°; C4-C5-O7-C8 179°; C5-O7-C8-C9 -85°; O7-C8-C9-C10 -98° | 0.2
- 3: C3-C4-C5-O6 1°; C4-C5-O7-C8 179°; C5-O7-C8-C9 -179°; O7-C8-C9-C10 -107° | 3.6
- 4: C3-C4-C5-O6 -153°; C4-C5-O7-C8 -174°; C5-O7-C8-C9 -173°; O7-C8-C9-C10 -58° | 4.8
- 5: C3-C4-C5-O6 -155°; C4-C5-O7-C8 -175°; C5-O7-C8-C9 -175°; O7-C8-C9-C10 -63° | 4.9

## CC(=O)Cc1cccc(NC(C)=O)c1

- 1: C1-C2-C4-C5 79°; C2-C4-C5-C6 -116°; C8-C9-N10-C11 -2°; C9-N10-C11-C12 -177° | 0.0
- 2: C1-C2-C4-C5 -76°; C2-C4-C5-C6 113°; C8-C9-N10-C11 -2°; C9-N10-C11-C12 -176° | 0.1
- 3: C1-C2-C4-C5 -78°; C2-C4-C5-C6 -72°; C8-C9-N10-C11 175°; C9-N10-C11-C12 178° | 0.1
- 4: C1-C2-C4-C5 -59°; C2-C4-C5-C6 -66°; C8-C9-N10-C11 3°; C9-N10-C11-C12 176° | 3.5

## C[C@H](CS(N)(=O)=O)c1coc2c1CCC2

- 1: C1-C2-C3-S4 174°; C2-C3-S4-N5 78°; C3-S4-N5-H22 -93°; C1-C2-C8-C9 -123° | 0.0
- 2: C1-C2-C3-S4 -75°; C2-C3-S4-N5 -73°; C3-S4-N5-H22 62°; C1-C2-C8-C9 -148° | 4.9
- 3: C1-C2-C3-S4 69°; C2-C3-S4-N5 171°; C3-S4-N5-H22 123°; C1-C2-C8-C9 -122° | 5.6
- 4: C1-C2-C3-S4 82°; C2-C3-S4-N5 65°; C3-S4-N5-H22 109°; C1-C2-C8-C9 -120° | 6.5
- 5: C1-C2-C3-S4 -175°; C2-C3-S4-N5 -41°; C3-S4-N5-H22 102°; C1-C2-C8-C9 -110° | 6.6

## C[C@H](C#N)c1c(Cl)ccc(/C=C(/O)C(=O)O)c1/C=C/C=O

- 1: C1-C2-C5-C6 -108°; C9-C10-C11-C12 -121°; C11-C12-O13-H29 179°; C11-C12-C14-O15 -177°; C12-C14-O16-H30 -179°; hydrogen bond O13-H···O15 2.02 Å | 0.0
- 2: C1-C2-C5-C6 71°; C9-C10-C11-C12 61°; C11-C12-O13-H29 -178°; C11-C12-C14-O15 180°; C12-C14-O16-H30 178°; hydrogen bond O13-H···O15 2.01 Å | 6.5
- 3: C1-C2-C5-C6 74°; C9-C10-C11-C12 55°; C11-C12-O13-H29 -178°; C11-C12-C14-O15 180°; C12-C14-O16-H30 178°; hydrogen bond O13-H···O15 2.02 Å | 11.8
- 4: C1-C2-C5-C6 -121°; C9-C10-C11-C12 -109°; C11-C12-O13-H29 178°; C11-C12-C14-O15 -175°; C12-C14-O16-H30 179°; hydrogen bond O13-H···O15 2.03 Å | 12.9

## COc1ccc([C@H]2COC(=O)[C@H]2CO)cc1

- 1: C1-O2-C3-C4 180°; C5-C6-C7-C8 -38°; C10-C12-C13-O14 -66°; C12-C13-O14-H28 58°; hydrogen bond O14-H···O11 2.13 Å | 0.0
- 2: C1-O2-C3-C4 -1°; C5-C6-C7-C8 -34°; C10-C12-C13-O14 -174°; C12-C13-O14-H28 -177° | 5.7
- 3: C1-O2-C3-C4 179°; C5-C6-C7-C8 -36°; C10-C12-C13-O14 -173°; C12-C13-O14-H28 -178° | 6.4
- 4: C1-O2-C3-C4 1°; C5-C6-C7-C8 148°; C10-C12-C13-O14 45°; C12-C13-O14-H28 -66°; hydrogen bond O14-H···O11 2.25 Å | 10.3

## C1COC[C@H]2OCC[C@@H]2C1

conformer: shape; energy above the lowest (kJ/mol)
- 1: differs in other angles; 0.0
- 2: differs in other angles; 10.3